Distorted molecules: calculated positions (bohr) and forces (hartree/bohr, ±0.00018); atoms in the order of the SMILES, hydrogens last

## FCC1=NNCC1

Energy above the relaxed shape: 0.0921 hartree

14
positions, forces
F 0.201 -2.031 -4.826 0.0134 0.0324 -0.0189
C 0.325 -2.889 -2.310 0.0129 -0.0289 -0.0993
C -0.003 -1.180 -0.501 -0.0412 0.0778 0.0764
N -1.858 -1.527 1.091 0.0162 0.0254 -0.0098
N -1.740 0.422 2.802 -0.0501 0.0145 0.0322
C -0.280 2.644 1.766 -0.0130 -0.0758 -0.0065
C 1.572 1.038 0.002 -0.1376 0.1108 -0.0525
H 2.046 -3.719 -2.232 0.0505 -0.0416 0.0043
H -1.261 -3.875 -2.489 -0.0546 -0.0713 0.0194
H -3.598 0.809 3.601 0.0488 -0.0105 -0.0237
H 0.398 3.510 3.379 0.0276 0.0220 0.0257
H -1.571 3.874 0.838 -0.0046 0.0107 -0.0195
H 2.162 2.479 -1.411 -0.0127 -0.0230 -0.0128
H 3.123 0.690 0.741 0.1445 -0.0426 0.0849

## C[S@@](=O)[C@@H]1COC(=O)[C@H]1Cl

Energy above the relaxed shape: 0.0419 hartree

17
positions, forces
C -4.196 -2.485 0.049 0.0703 -0.0259 0.0263
S -1.074 -2.504 -1.646 -0.0302 -0.0180 0.0431
O -1.488 -1.016 -3.891 0.0024 0.0238 -0.0369
C 0.495 -0.439 0.640 0.0246 -0.0263 -0.0531
C -0.607 2.108 0.847 0.0255 -0.0040 -0.0505
O 1.545 3.645 1.267 -0.0053 0.0476 0.0103
C 3.713 2.697 0.542 0.1046 0.0256 -0.0052
O 5.876 3.839 0.700 -0.1104 -0.0563 -0.0063
C 3.118 0.044 -0.542 0.0028 0.0343 -0.0190
Cl 5.508 -2.132 0.098 -0.0029 -0.0042 0.0000
H -4.816 -0.626 0.313 -0.0115 0.0251 0.0008
H -5.381 -3.690 -0.944 -0.0247 -0.0168 -0.0191
H -3.599 -3.409 1.852 -0.0137 0.0085 -0.0082
H 0.959 -1.443 2.270 -0.0075 -0.0153 0.0357
H -1.690 2.637 -0.877 0.0139 0.0003 0.0071
H -1.736 2.280 2.360 -0.0406 0.0095 0.0556
H 2.944 0.364 -2.646 0.0026 -0.0079 0.0194

## OCCOC(F)(F)F

Energy above the relaxed shape: 0.0133 hartree

13
positions, forces
O -2.515 0.556 -3.418 -0.0659 0.0200 0.0426
C -2.992 -0.404 -0.839 0.0148 -0.0071 -0.0617
C -0.925 0.359 0.836 0.0112 0.0139 -0.0025
O 1.323 -0.795 -0.197 0.0228 0.0183 0.0222
C 3.544 -0.061 1.052 -0.0382 -0.0364 -0.0176
F 5.371 -1.379 -0.028 0.0027 0.0102 0.0041
F 3.934 2.379 0.832 0.0071 0.0027 0.0055
F 3.445 -0.714 3.510 0.0034 0.0113 -0.0101
H -1.004 -0.036 -3.974 0.0551 -0.0242 -0.0151
H -4.775 0.312 -0.342 -0.0200 0.0138 0.0105
H -3.172 -2.426 -1.016 0.0021 -0.0096 0.0058
H -0.821 2.434 0.856 0.0066 -0.0063 -0.0016
H -1.219 -0.304 2.708 -0.0019 -0.0067 0.0181

## C=CCC(O)(O)CCc1ccccc1

Energy above the relaxed shape: 0.0980 hartree

30
positions, forces
C -2.813 8.902 -1.630 -0.0015 -0.0030 -0.0023
C -3.544 6.974 -0.185 0.0035 -0.0025 0.0083
C -3.130 4.261 -0.870 -0.0550 -0.0028 -0.0133
C -1.732 2.665 0.809 0.1795 0.0890 0.0156
O -1.910 3.198 3.259 -0.0562 -0.0099 0.0266
O 1.248 4.379 0.472 -0.0050 -0.0130 -0.0062
C -0.537 0.350 -0.077 -0.0309 -0.0380 -0.0019
C 1.480 -0.982 1.504 -0.0012 0.0078 0.0050
C 1.893 -3.646 0.609 -0.0020 -0.0013 -0.0013
C 3.727 -4.196 -1.201 -0.0001 0.0010 0.0006
C 4.049 -6.648 -2.089 -0.0002 -0.0012 -0.0001
C 2.532 -8.592 -1.178 0.0003 0.0013 -0.0001
C 0.696 -8.065 0.628 0.0001 -0.0002 0.0001
C 0.383 -5.611 1.509 -0.0001 0.0005 0.0000
H -3.111 10.838 -1.055 -0.0009 -0.0007 0.0002
H -1.926 8.587 -3.447 0.0010 0.0000 0.0007
H -4.422 7.339 1.626 0.0001 0.0002 0.0001
H -2.586 4.100 -2.848 0.0044 -0.0065 0.0060
H -4.855 3.172 -0.574 -0.0300 0.0094 -0.0178
H -0.525 2.706 4.324 0.0043 -0.0056 -0.0156
H 0.867 6.155 0.608 -0.0038 -0.0027 0.0005
H -2.311 -0.699 0.039 0.0000 -0.0315 -0.0088
H 0.054 0.367 -2.053 -0.0053 0.0091 0.0039
H 3.238 0.084 1.400 -0.0021 0.0013 -0.0003
H 0.892 -1.030 3.484 0.0008 -0.0006 0.0003
H 4.918 -2.692 -1.909 0.0002 0.0004 -0.0001
H 5.487 -7.043 -3.486 -0.0003 0.0002 0.0003
H 2.783 -10.498 -1.863 0.0001 -0.0004 -0.0001
H -0.486 -9.566 1.353 0.0000 0.0001 0.0000
H -1.046 -5.210 2.920 0.0001 -0.0002 -0.0002

## CC(=O)CC[C@@](O)(C#N)c1ccc(F)cc1

Energy above the relaxed shape: 0.2447 hartree

28
positions, forces
C 1.093 -5.596 4.553 -0.0402 -0.1199 -0.0094
C 2.052 -3.505 3.336 0.0559 0.0761 -0.0654
O 3.693 -2.224 4.367 -0.0086 0.0031 -0.0040
C 1.121 -2.656 0.412 0.0213 -0.1627 0.1096
C 2.811 -1.187 -0.728 0.1030 0.1457 -0.1102
C 2.235 1.697 -0.092 -0.0493 0.0027 -0.1290
O 1.877 2.177 2.266 0.0603 -0.0387 0.1153
C 4.016 3.569 -1.421 -0.1270 -0.1355 0.1242
N 5.193 4.640 -2.721 0.1153 0.1082 -0.1209
C -0.656 2.111 -1.567 0.0335 0.0099 0.2591
C -2.679 2.591 0.505 0.0412 -0.0014 -0.0418
C -5.081 2.866 -0.337 -0.0091 0.0126 -0.0363
C -5.401 3.086 -3.407 -0.0678 -0.0098 0.1490
F -7.844 3.429 -4.104 0.0240 0.0026 -0.0084
C -3.424 2.800 -4.791 0.0115 -0.0017 -0.0815
C -1.067 2.126 -3.853 0.0016 0.0155 -0.1120
H -0.888 -5.863 4.009 -0.0087 0.0126 0.0187
H 1.593 -5.617 6.538 -0.0071 -0.0054 -0.0001
H 1.484 -7.680 3.543 0.0122 0.0549 0.0241
H 0.989 -4.542 -0.352 -0.0029 -0.0072 -0.0125
H -0.593 -2.249 0.959 -0.0971 0.0444 0.0080
H 2.763 -1.279 -2.991 0.0032 -0.0011 0.0506
H 4.832 -1.113 -0.175 -0.0085 -0.0279 0.0000
H 3.279 0.928 3.265 -0.0541 0.0428 -0.0265
H -1.971 2.957 2.468 -0.0160 -0.0126 -0.0228
H -6.523 3.147 1.224 0.0067 0.0000 -0.0365
H -3.614 3.085 -6.795 -0.0024 -0.0018 -0.0062
H 0.663 2.191 -4.839 0.0090 -0.0057 -0.0350

## O[C@@H]1CC[C@H](c2cccs2)C1

Energy above the relaxed shape: 0.0663 hartree

23
positions, forces
O 0.746 -2.315 4.353 -0.0278 0.0359 0.0197
C 2.324 -0.204 3.807 0.0435 -0.0331 0.0083
C 0.906 2.119 4.463 -0.0726 -0.0384 -0.0342
C -0.903 2.299 1.896 -0.0521 0.0064 0.0565
C 0.508 1.375 -0.352 0.0417 -0.0068 -0.0086
C -0.914 -0.243 -2.312 0.0323 0.0374 0.0967
C -1.211 0.371 -4.675 0.0042 0.0124 -0.0805
C -2.695 -1.621 -5.801 0.0102 0.0570 -0.1168
C -3.370 -3.469 -4.297 -0.0304 -0.0371 -0.0145
S -2.422 -2.931 -1.377 0.0104 -0.0049 0.0403
C 2.811 -0.101 0.949 0.0301 0.0459 -0.0127
H 1.415 -3.821 3.776 0.0202 -0.0292 -0.0152
H 4.178 -0.464 4.976 -0.0278 0.0084 -0.0221
H 1.946 3.683 4.145 0.0436 0.0526 0.0110
H -0.185 1.972 6.290 0.0143 0.0072 -0.0235
H -2.561 1.046 2.358 0.0147 0.0100 -0.0095
H -1.750 4.235 1.661 0.0116 -0.0170 0.0026
H 1.395 3.072 -1.334 -0.0147 -0.0238 0.0050
H -0.191 1.993 -5.779 -0.0266 -0.0337 0.0271
H -3.115 -1.483 -8.011 0.0057 -0.0100 0.0535
H -4.468 -5.069 -4.912 0.0000 -0.0023 0.0067
H 3.153 -1.885 0.084 -0.0004 -0.0180 -0.0024
H 4.639 1.055 0.504 -0.0301 -0.0187 0.0123

## O=C(CC1CC1)/N=C\CO

Energy above the relaxed shape: 0.0549 hartree

21
positions, forces
O -1.666 4.644 -1.196 -0.0105 0.0942 0.0135
C -1.489 2.469 -1.390 0.0663 -0.0852 -0.0424
C 0.894 1.149 -2.699 -0.0310 0.0479 -0.0142
C 1.118 -1.554 -2.342 0.0756 -0.0202 0.0482
C 2.412 -2.488 0.283 -0.0376 -0.0450 -0.0940
C 3.815 -2.697 -2.289 -0.0542 0.0228 0.0406
N -3.308 0.761 -0.921 -0.0561 -0.0386 0.0851
C -3.926 0.210 1.447 0.0179 0.0203 -0.0287
C -2.624 1.078 3.936 0.0692 -0.0869 -0.0428
O -0.235 2.212 3.577 -0.0280 0.0470 -0.0229
H 2.469 2.317 -2.144 0.0097 -0.0024 0.0065
H 0.655 1.571 -4.745 -0.0014 -0.0003 0.0090
H -0.318 -2.606 -3.133 -0.0258 -0.0265 -0.0111
H 1.468 -4.188 0.984 0.0109 0.0095 0.0045
H 2.775 -0.951 1.352 0.0143 0.0390 0.0413
H 4.190 -4.466 -3.024 0.0004 -0.0344 -0.0132
H 5.324 -1.457 -2.445 0.0238 0.0243 -0.0067
H -5.482 -1.064 1.878 -0.0012 -0.0013 -0.0114
H -1.939 -0.736 4.918 -0.0256 0.0185 -0.0107
H -3.770 2.045 5.113 -0.0430 0.0340 0.0366
H -0.782 3.803 2.719 0.0261 -0.0166 0.0126

## C[Si](C)(C)C[C@@](N)(C#N)C(N)=O

Energy above the relaxed shape: 0.0160 hartree

27
positions, forces
C 2.275 -5.192 -0.007 0.0212 0.0090 0.0356
Si 1.775 -1.831 0.828 -0.0282 0.0124 0.0074
C 1.032 -1.367 4.275 -0.0305 -0.0369 -0.0169
C 4.446 0.165 -0.101 0.0225 -0.0063 0.0051
C -1.132 -0.981 -1.168 0.0207 0.0313 -0.0208
C -2.678 1.521 -0.746 -0.0101 -0.0341 0.0131
N -4.484 1.784 -2.823 -0.0193 -0.0009 0.0038
C -4.008 1.265 1.763 0.0493 0.0132 -0.0795
N -5.231 1.074 3.490 -0.0449 -0.0086 0.0659
C -0.951 3.785 -0.626 0.0201 0.0112 0.0104
N -0.631 4.982 -2.843 0.0155 0.0158 0.0021
O 0.174 4.366 1.313 -0.0084 -0.0046 -0.0080
H 4.018 -5.817 0.973 -0.0100 -0.0021 -0.0044
H 0.717 -6.354 0.540 -0.0091 -0.0085 0.0050
H 2.591 -5.376 -1.943 0.0050 -0.0045 -0.0350
H 0.602 0.521 4.778 -0.0004 0.0199 0.0035
H -0.687 -2.550 4.790 0.0190 0.0134 -0.0065
H 2.549 -2.110 5.355 0.0164 -0.0035 0.0140
H 6.178 -0.555 0.805 -0.0047 0.0025 0.0016
H 4.262 2.125 0.415 -0.0042 0.0063 0.0042
H 4.887 0.085 -2.078 -0.0019 -0.0010 -0.0145
H -0.498 -0.902 -3.190 -0.0006 0.0024 0.0138
H -2.417 -2.512 -1.191 -0.0184 -0.0176 0.0071
H -5.406 0.090 -3.180 0.0107 0.0168 0.0065
H -5.848 3.068 -2.273 0.0076 -0.0102 -0.0079
H 0.687 6.417 -2.904 -0.0171 -0.0173 -0.0017
H -1.598 4.370 -4.350 -0.0003 0.0019 -0.0040